# Computed proton affinities (isolated molecules, 298.15 K, ±0.03 eV)

## COc1n[nH]c2c1CCCC(CN)C2

ion formed: atom | proton affinity (eV)
- COc1[nH+][nH]c2c1CCCC(CN)C2: N | 9.943
- COc1n[nH]c2c1CCCC(C[NH3+])C2: N | 9.806
- C[OH+]c1n[nH]c2c1CCCC(CN)C2: O | 8.394

## COC(=O)c1ccc(C(CCO)c2nnco2)cc1

- COC(=O)c1ccc(C(CCO)c2[nH+]nco2)cc1: N | 9.660
- COC(=O)c1ccc(C(CCO)c2n[nH+]co2)cc1: N | 9.285
- COC(=[OH+])c1ccc(C(CCO)c2nnco2)cc1: O | 8.852
- C[OH+]C(=O)c1ccc(C(CCO)c2nnco2)cc1: O | 7.957

## O=C1CC(Cl)CCN1Cc1ccccc1

- [OH+]=C1CC(Cl)CCN1Cc1ccccc1: O | 9.576

## CS(=O)(=O)c1cnccc1C=O

- CS(=O)(=O)c1c[nH+]ccc1C=O: N | 9.136
- CS(=O)(=[OH+])c1cnccc1C=O: O | 8.615
- CS(=O)(=O)c1cnccc1C=[OH+]: O | 8.610